# Geometry, calculated (gas phase, Å, at the energy minimum)

27
C11H14ClN
H -1.9182 -0.9018 -0.5487
C 1.3202 -1.4567 -1.7657
H 2.3738 -2.1859 -3.4906
H 0.5677 1.1265 3.2340
C 0.7302 0.5259 1.1601
C -1.4458 -0.1893 0.1285
H 1.3835 -2.3969 -1.2338
H -1.8166 0.4655 3.5151
Cl -1.7748 2.3379 2.1354
C -2.0703 -0.2978 1.5139
C -1.3958 0.6156 2.5243
H -3.1371 -0.0815 1.4755
C 1.2319 0.8304 -3.2024
H 1.8002 0.3214 1.2138
H 0.2221 -1.4614 0.5523
H -1.9580 -1.3220 1.8847
N 1.8432 -0.2199 -3.7591
C 0.1106 0.4152 2.5476
C 1.8772 -1.3390 -3.0344
C 0.0642 -0.4435 0.1783
C 0.6480 0.8115 -1.9433
H -1.6308 0.8078 -0.2757
H 0.2925 -0.5875 2.9476
C 0.6842 -0.3617 -1.1903
H 0.6172 1.5476 0.7924
H 0.1715 1.7050 -1.5622
H 1.2093 1.7346 -3.7973
SMILES: Cl[C@@H]1CC[C@H](c2ccncc2)CC1

21
C7H12Cl2
H 1.1117 -1.3643 1.4716
H 1.7240 -2.4338 -0.6478
C 0.7238 -0.5239 -0.4839
H -0.2917 0.2597 2.7421
C -0.3602 0.2906 -1.1834
C -0.6610 1.5798 -0.4297
H 0.9389 1.0763 1.7843
Cl 1.6762 -1.5920 -2.8295
H -0.0542 0.5215 -2.2032
H 1.6526 0.0574 -0.4765
H -1.1603 2.2688 1.5536
H -1.4613 2.1353 -0.9168
Cl -2.6304 0.5177 1.1268
C -1.0201 1.3290 1.0256
C 0.3195 -0.8121 0.9626
C 0.0260 0.4756 1.7230
H -0.5712 -1.4457 0.9691
C 0.9975 -1.8354 -1.1914
H 0.0823 -2.4103 -1.3166
H -1.2699 -0.3129 -1.2471
H 0.2278 2.2187 -0.4328
SMILES: ClC[C@@H]1CC[C@H](Cl)CC1